# Electron affinities of radicals (computed, isolated molecules, 298.15 K, from a machine-learned potential, ±2 kJ/mol)

| radical | anion | electron affinity (kJ/mol) |
| --- | --- | --- |
| CC(C)[C](O)C(=O)CC(C)(C)C | CC(C)[C-](O)C(=O)CC(C)(C)C | 139.2 |
| CC(C)C([O])C(=O)CC(C)(C)C | CC(C)C([O-])C(=O)CC(C)(C)C | 239.4 |
| CC(C)C(O)C(=O)[CH]C(C)(C)C | CC(C)C(O)C(=O)[CH-]C(C)(C)C | 222.3 |